Geometry, computed (gas phase, Å, at the energy minimum):

N#Cc1ccc([C@H]2CCN2)cc1, C10H10N2:

Rotational constants (GHz): 3.485, 0.440, 0.412

22
N#Cc1ccc([C@H]2CCN2)cc1 C10H10N2
H -2.102 -0.780 0.868
C -1.532 -0.246 -2.424
H 2.012 0.510 3.438
C -0.277 0.360 -2.339
H 1.014 -1.578 2.521
C 2.195 0.346 2.373
C -2.149 -0.439 -3.705
H 0.221 0.682 -3.242
H 3.266 0.336 2.185
C -0.331 0.130 0.064
H 1.285 1.016 -1.014
C 1.354 -0.818 1.825
H -3.164 -1.123 -1.339
C -1.588 -0.466 -0.032
C -2.190 -0.661 -1.265
H -0.426 0.394 2.177
N 1.427 1.259 1.492
C 0.317 0.543 -1.099
N -2.647 -0.596 -4.739
H 1.813 -1.282 0.955
C 0.335 0.268 1.399
H 1.167 2.146 1.901

NC(=O)[C@H](C=O)/C=C/CC(=O)O, C7H9NO4:

Rotational constants (GHz): 1.646, 0.486, 0.397

21
NC(=O)[C@H](C=O)/C=C/CC(=O)O C7H9NO4
C -0.773 -0.392 0.289
H -2.100 1.178 -0.308
O -1.111 3.145 1.216
C -0.610 2.102 0.836
H 1.110 1.102 0.232
O 2.860 -2.330 -1.670
H 3.753 -1.968 -1.601
H -0.556 -0.109 -1.774
C -0.331 -0.737 -0.918
N 0.712 1.936 0.635
H 1.295 2.742 0.769
O -2.741 -0.300 2.244
H -0.546 -1.012 1.149
C -2.482 0.753 1.718
C 0.596 -1.886 -1.144
C -1.505 0.880 0.561
C 2.031 -1.414 -1.147
O 2.418 -0.356 -0.717
H 0.403 -2.413 -2.076
H 0.512 -2.619 -0.339
H -2.936 1.699 2.045

NC(=O)[C@H](C=O)/C=C\CC(=O)O, C7H9NO4:

Rotational constants (GHz): 1.975, 0.517, 0.431

21
NC(=O)[C@H](C=O)/C=C\CC(=O)O C7H9NO4
H 2.263 -0.723 -1.271
C 1.139 1.643 -2.255
H 0.331 2.126 -0.577
C 0.732 -0.964 0.106
H 1.394 -1.485 0.786
C -0.768 0.548 1.385
H 0.572 -0.219 -3.066
C -0.685 -0.754 0.593
O -1.379 -2.211 2.416
N -0.978 0.471 2.703
H -1.216 -2.884 0.536
H -1.036 1.330 3.220
O 1.835 1.923 -3.193
C -1.140 -2.041 1.243
C 0.492 0.270 -2.098
H -0.560 0.399 -1.846
H -1.331 -0.608 -0.276
H -1.160 -0.422 3.131
O 0.903 2.511 -1.272
C 1.219 -0.524 -1.057
O -0.626 1.612 0.793

C1C[C@H]2CCO[C@]23N[C@@H]3O1, C7H11NO2:

Rotational constants (GHz): 2.472, 1.338, 0.996

21
C1C[C@H]2CCO[C@]23N[C@@H]3O1 C7H11NO2
H -1.076 -1.267 -0.095
O 1.270 0.419 2.001
O 1.090 0.083 -1.656
H -2.056 0.257 1.509
C -1.031 0.460 1.196
H -0.926 1.541 1.075
H -0.311 -0.954 -2.785
H -0.097 -1.082 2.390
C -0.067 0.004 2.281
C -1.204 0.458 -1.398
H -2.204 0.153 -1.700
C 1.709 0.060 0.740
C -0.717 -0.236 -0.125
H 2.318 -1.623 -0.257
C -0.134 0.055 -2.401
H -0.308 0.461 3.237
H -1.194 1.540 -1.263
H 2.646 0.545 0.508
C 0.782 -0.270 -0.341
H -0.022 0.741 -3.235
N 1.531 -1.344 0.319

C1C[C@H]2CCO[C@@]23N[C@H]3O1, C7H11NO2:

Rotational constants (GHz): 2.586, 1.304, 1.014

21
C1C[C@H]2CCO[C@@]23N[C@H]3O1 C7H11NO2
H 1.272 3.040 0.143
C -0.125 -0.020 0.707
C -0.862 -2.228 0.352
C 1.229 1.956 0.218
H -0.354 1.920 1.649
H 1.885 -0.237 -2.150
H -2.189 -0.501 0.328
C 0.291 -0.540 -0.633
O 1.659 1.478 -1.061
N -0.248 0.179 -1.798
H -0.921 1.840 -0.028
H -0.379 -0.494 -2.547
H -1.672 -0.976 1.956
H 0.647 -0.335 1.418
C 1.194 0.240 -1.471
C -0.157 1.493 0.665
H -0.424 -2.854 1.129
H -1.639 -2.790 -0.162
O 0.192 -1.921 -0.599
H 1.961 1.635 0.966
C -1.359 -0.887 0.918

OB(O)c1ccc2cnc3ncncc3c2c1, C11H8BN3O2:

Rotational constants (GHz): 1.029, 0.290, 0.227

25
OB(O)c1ccc2cnc3ncncc3c2c1 C11H8BN3O2
H 0.505 -1.765 0.075
C -1.707 -0.146 -0.236
C 2.313 1.102 0.289
B 3.228 -1.301 0.444
H -1.523 -2.306 -0.179
H 5.152 -1.491 0.511
H -5.342 -0.926 -0.727
O 4.491 -0.806 0.385
O 3.070 -2.641 0.648
C -0.025 1.586 -0.026
C -2.668 0.871 -0.382
H -0.863 3.580 -0.163
C -2.194 -1.462 -0.284
C -0.322 0.213 -0.050
C -4.295 -0.692 -0.585
N -2.352 2.213 -0.354
C 1.301 2.021 0.146
N -3.470 -1.752 -0.455
C 2.042 -0.286 0.275
N -3.972 0.584 -0.559
H 2.160 -2.924 0.731
H 3.335 1.430 0.415
C -1.104 2.521 -0.185
C 0.732 -0.706 0.105
H 1.510 3.083 0.159